Computed bonds broken and formed (gas phase, 298.15 K, bond dissociation enthalpies in kJ/mol, ±1.6 kJ/mol):

SC=CBr + [H][H] (hydrogen) -> C=CBr + S (hydrogen sulfide); broken C-S in SC=CBr 363.5, H-H in [H][H] (hydrogen) 435.4; formed C-H in C=CBr 460.6, S-H in S (hydrogen sulfide) 380.5; ΔH 798.9 - 841.1 = -42.2 kJ/mol